Reaction enthalpies from bond strengths (calculated, isolated molecules, 298.15 K, bond dissociation enthalpies in kJ/mol, ±2 kJ/mol):

CC(=O)CN=CCC1CC1 + water, O -> hydroxymethylcyclopropane, OCC1CC1 + C=NCC(C)=O: ΔH 71.4 kJ/mol
  broken: C-C in CC(=O)CN=CCC1CC1 369.1, O-H in water, O 496.4
  formed: C-O in hydroxymethylcyclopropane, OCC1CC1 384.6, C-H in C=NCC(C)=O 409.5

CC(=O)CN=CCC=O + methane, C -> acetone, CC(C)=O + CN=CCC=O: ΔH 9.8 kJ/mol
  broken: C-C in CC(=O)CN=CCC=O 297.1, C-H in methane, C 438.0
  formed: C-C in acetone, CC(C)=O 352.2, C-H in CN=CCC=O 373.1

CC(=O)CN=CCCl + water, O -> CC(=O)CN=CCO + hydrogen chloride, Cl: ΔH 11.4 kJ/mol
  broken: C-Cl in CC(=O)CN=CCCl 299.0, O-H in water, O 496.4
  formed: C-O in CC(=O)CN=CCO 352.9, Cl-H in hydrogen chloride, Cl 431.1